# Isomers of C17H11N5 (computed, gas phase, 298.15 K, ±0.014 eV)

isomer,enthalpy above the lowest of these (eV)
C(=N/c1ccc2ccccc2c1)/c1nnnc2ccncc12,0.191
C(=N\c1ccc2ccccc2c1)/c1nnnc2ccncc12,0.000